## Reaction energies, computed (isolated molecules, 298.15 K, ±3 kJ/mol)

reaction: type; ΔH (kJ/mol); Gibbs energy of reaction (kJ/mol); log10 K
CP(C)C(=O)CC=O + hydrogen cyanide (C#N) = CP(C)C(O)(C#N)CC=O: addition of hydrogen cyanide to the carbonyl group; -60; -8; 1.3
CP(C)C(=O)CC=O + water (O) = CP(C)C(=O)CC(O)O: hydration of the carbonyl group; -47; 5; -0.9
CP(C)C(=O)CC=O + chlorine (ClCl) = CP(CCl)C(=O)CC=O + hydrogen chloride (Cl): chlorination of a saturated carbon; -113; -108; 18.9
CP(C)C(=O)CC=O + hydrogen peroxide (OO) = CP(C)C(=O)CC(=O)O + water (O): oxidation of the C(=O)-H group with hydrogen peroxide; -370; -362; 63.4
CP(C)C(=O)CC=O + chlorine (ClCl) = CP(C)C(=O)C(Cl)C=O + hydrogen chloride (Cl): chlorination of a saturated carbon; -107; -101; 17.8
CP(C)C(=O)CC=O + methanol (CO) = COC(O)(CC=O)P(C)C: addition of methanol to the carbonyl group; -33; 26; -4.6
CP(C)C(=O)CC=O + methylamine (CN) = CN=CCC(=O)P(C)C + water (O): imine formation with methylamine; -28; -20; 3.6
CP(C)C(=O)CC=O + methane (C) = CC(=O)P(C)C + acetaldehyde (CC=O): exchange of groups with methane; 12; 4; -0.7